Distorted molecules: computed positions (Å) and forces (kJ/mol/Å, ±0.9); atoms in the order of the SMILES, hydrogens last

# C/C=C/c1cccc(S)c1

Energy above the relaxed shape: 286.0 kJ/mol

atom x y z Fx Fy Fz
C1 -1.170 -2.332 -2.846 -247.2 -156.2 663.1
C2 -0.829 -1.739 -1.285 -7.5 -183.0 -559.0
C3 -0.362 -0.493 -1.287 -105.4 -144.9 -140.6
C4 0.027 0.004 -0.069 295.4 716.3 445.0
C5 0.403 -0.553 1.149 -38.4 -369.4 -6.6
C6 0.879 0.075 2.336 -234.0 74.0 -450.2
C7 0.837 1.425 2.364 299.7 375.1 163.2
C8 0.775 2.217 1.177 -259.1 -170.3 -131.9
S9 0.764 4.031 1.126 -94.7 -164.6 -323.3
C10 0.253 1.512 0.022 100.1 -227.2 247.9
H11 -0.595 -3.206 -2.967 96.2 -57.7 -78.9
H12 -1.225 -1.586 -3.514 50.5 228.9 -241.7
H13 -2.228 -2.703 -2.681 93.8 24.0 -52.0
H14 -0.771 -2.553 -0.572 -19.3 67.3 45.0
H15 -0.314 0.123 -2.224 -16.6 -63.2 119.0
H16 0.267 -1.696 1.198 47.4 162.8 13.5
H17 0.985 -0.523 3.126 68.6 -183.5 298.9
H18 1.254 2.001 3.293 -105.8 -118.5 -143.6
H19 1.158 4.189 2.282 117.2 44.4 333.4
H20 -0.004 2.028 -0.822 -40.8 145.7 -201.1

# CC#C/C=C/[C@@H](O)OC

Energy above the relaxed shape: 113.4 kJ/mol

atom x y z Fx Fy Fz
C1 -3.102 -2.931 -2.049 169.8 457.8 -314.7
C2 -2.283 -1.817 -1.411 -412.0 -531.2 -313.7
C3 -1.676 -1.040 -0.806 320.5 508.9 309.2
C4 -1.031 0.066 -0.120 328.7 -162.4 -24.7
C5 0.384 0.179 -0.141 -485.7 -59.6 -33.4
C6 1.048 1.253 0.535 147.1 224.5 237.9
O7 0.307 1.856 1.658 66.0 -94.9 -144.1
O8 2.313 0.802 0.980 -190.5 -218.3 -56.8
C9 3.169 1.750 1.445 196.0 -115.7 273.0
H10 -3.610 -3.468 -1.370 -157.8 -184.5 214.0
H11 -3.802 -2.439 -2.824 74.8 -75.6 135.0
H12 -2.412 -3.477 -2.659 20.3 -80.6 -6.7
H13 -1.620 0.624 0.580 -10.3 44.4 -0.5
H14 0.946 -0.431 -0.802 41.5 -45.1 -33.7
H15 1.278 2.085 -0.124 -43.5 42.4 -20.1
H16 0.139 1.109 2.244 -4.5 10.3 4.4
H17 4.117 1.129 1.757 -148.6 153.5 -72.6
H18 3.351 2.439 0.681 73.0 135.0 -96.5
H19 2.797 2.247 2.367 15.2 -8.8 -55.8

# CC(=O)/C=C(/C)c1ccc(C(F)(F)F)cc1

Energy above the relaxed shape: 186.9 kJ/mol

atom x y z Fx Fy Fz
C1 2.488 0.029 1.127 -155.0 312.8 -398.5
C2 2.403 -1.353 1.442 -473.4 47.4 -24.1
O3 3.288 -1.978 1.858 460.5 -259.3 155.1
C4 1.084 -2.052 1.451 -271.8 -137.1 -120.7
C5 -0.166 -1.735 0.822 448.6 -130.1 287.1
C6 -1.292 -2.679 0.963 -96.0 -11.9 -26.1
C7 -0.332 -0.479 0.115 -23.1 -89.5 -243.2
C8 -1.095 0.521 0.674 58.6 45.4 -29.1
C9 -1.326 1.678 -0.041 -104.3 164.9 -20.0
C10 -0.932 1.783 -1.367 116.7 -74.8 -100.5
C11 -1.096 3.063 -2.176 -455.4 -136.1 145.7
F12 -0.178 3.898 -1.966 311.9 153.6 -80.6
F13 -1.356 2.758 -3.464 88.9 69.6 39.8
F14 -2.218 3.797 -1.739 36.5 -120.6 -48.7
C15 -0.206 0.727 -2.016 -149.9 -67.9 516.6
C16 0.092 -0.451 -1.272 -305.2 531.1 249.8
H17 1.698 0.685 1.481 -33.0 -41.6 51.6
H18 2.320 0.234 -0.035 55.3 -71.8 204.7
H19 3.382 0.495 1.371 181.4 38.8 51.0
H20 1.237 -3.089 1.949 -61.2 177.8 -84.3
H21 -1.638 -2.954 -0.049 2.1 -19.3 42.6
H22 -1.080 -3.554 1.584 29.6 9.6 -40.0
H23 -2.141 -2.194 1.451 -6.3 18.2 -13.0
H24 -1.406 0.453 1.692 -22.8 -14.0 45.2
H25 -1.893 2.533 0.408 60.0 -91.3 -39.2
H26 0.055 0.853 -2.968 104.6 23.9 -359.4
H27 0.552 -1.217 -1.689 203.0 -328.0 -161.8

# COC(=O)/C=C/C=N\c1ccc(N)cc1

Energy above the relaxed shape: 123.9 kJ/mol

atom x y z Fx Fy Fz
C1 0.289 1.001 5.381 -21.0 -29.4 20.5
O2 -0.209 -0.041 4.535 83.7 119.3 -98.4
C3 0.140 0.242 3.179 -996.3 -1556.6 647.8
O4 0.677 1.072 2.793 839.2 1303.8 -576.7
C5 -0.478 -0.987 2.431 83.3 136.8 -26.8
C6 -0.322 -1.010 1.100 -10.2 -15.0 13.0
C7 -0.827 -2.120 0.298 3.4 2.2 -15.4
N8 -0.830 -2.230 -0.979 -3.8 -2.3 2.8
C9 -0.430 -1.147 -1.789 1.3 -3.7 -0.1
C10 0.479 -1.393 -2.820 -0.1 2.1 2.2
C11 0.886 -0.370 -3.661 -2.3 1.2 0.8
C12 0.360 0.918 -3.524 1.0 -2.4 0.3
N13 0.716 1.930 -4.420 3.2 3.6 -2.3
C14 -0.588 1.150 -2.528 1.0 -0.7 0.8
C15 -0.973 0.132 -1.666 -0.8 0.9 -0.5
H16 -0.137 1.957 5.092 -2.2 9.0 6.2
H17 -0.017 0.731 6.386 6.5 11.3 3.9
H18 1.372 1.058 5.311 7.6 3.0 7.6
H19 -1.008 -1.769 2.958 8.9 20.4 20.7
H20 0.215 -0.202 0.619 -0.6 -2.0 -5.3
H21 -1.208 -2.973 0.855 0.3 0.1 0.6
H22 0.871 -2.392 -2.943 -0.4 0.2 0.3
H23 1.603 -0.572 -4.445 1.0 -0.2 -1.0
H24 1.625 1.807 -4.836 -2.4 0.4 0.8
H25 0.615 2.861 -4.048 -0.1 -1.9 -1.0
H26 -1.030 2.133 -2.429 -0.7 0.6 -0.2
H27 -1.720 0.324 -0.908 0.8 -0.6 -0.5